Tautomers (calculated, isolated molecules, 298.15 K, ±3 kJ/mol)

tautomer A	tautomer B	ΔH (A to B) (kJ/mol)	ΔG (A to B) (kJ/mol)
C=COC(C=CCC(C)=O)c1ccccc1	C=COC(CC=CC(C)=O)c1ccccc1	-14.8	-13.6
C=COC(C=CCC(C)=O)c1ccccc1	C=COC(C=CC=C(C)O)c1ccccc1	26.4	27.8
C=COC(C=CCC(C)=O)c1ccccc1	C=COC(C=CCC(=C)O)c1ccccc1	47.5	50.6
C=COC(C=CCC(C)=O)c1ccccc1	C=COC(CC=CC(=C)O)c1ccccc1	34.3	36.6